Bond dissociation enthalpy by substituent, computed (gas phase, 298.15 K, ±2 kJ/mol)

substituent	molecule	product	bond dissociation enthalpy (kJ/mol)
methylthio	CSCC(O)COC(C)=O	CSC[C](O)COC(C)=O + [H]	375.1
H	CC(=O)OCC(C)O	C[C](O)COC(C)=O + [H]	381.3
formyl	CC(=O)OCC(O)CC=O	CC(=O)OC[C](O)CC=O + [H]	382.1
vinyl	C=CCC(O)COC(C)=O	C=CC[C](O)COC(C)=O + [H]	383.2
acetyl	CC(=O)CC(O)COC(C)=O	CC(=O)C[C](O)COC(C)=O + [H]	385.2